Geometry, calculated (gas phase, Å, at the energy minimum)

21
C9H10O2
C 0.710 -0.282 -2.547
C -0.527 -1.044 -2.168
C -0.940 0.427 0.571
C -0.466 -1.897 -0.905
C 1.174 0.045 1.677
O -1.537 -1.047 -2.834
H 2.059 -0.566 1.787
C 0.980 1.182 2.443
C -0.171 1.952 2.287
H 0.559 0.192 -3.511
C -1.121 1.569 1.352
H -2.017 2.158 1.217
H 0.928 0.469 -1.789
H -1.696 0.157 -0.151
H 1.566 -0.956 -2.581
O 0.497 -1.469 0.033
H 1.730 1.469 3.167
H -1.464 -1.963 -0.471
C 0.211 -0.335 0.742
H -0.322 2.838 2.886
H -0.155 -2.898 -1.206
SMILES: CC(=O)COc1ccccc1

12
C3H5F2NO
C 0.638 0.628 1.218
H 1.371 -0.177 1.190
F -0.348 0.242 2.080
C 0.085 1.022 -0.106
H -1.472 -1.575 -0.738
N -0.386 0.164 -0.974
H 0.115 -1.768 -1.505
F 1.234 1.717 1.756
C -0.428 -1.282 -0.702
H -0.006 -1.526 0.266
H 0.051 2.061 -0.386
O -0.855 0.494 -2.098
SMILES: C/[N+]([O-])=C\C(F)F

23
C8H11BO3
H 2.775 0.580 2.774
C -0.240 -0.411 -1.491
B -2.323 0.976 -2.197
C 0.602 -0.955 -0.532
C -0.766 0.002 1.193
C -1.363 0.347 -1.136
O 2.627 -1.113 1.590
C 0.343 -0.753 0.824
O -3.370 1.728 -1.757
H 1.471 -1.529 -0.824
C 2.965 0.249 1.748
H 0.996 -0.970 2.851
H 1.153 -2.436 1.872
H -0.004 -0.587 -2.535
H 2.400 0.885 1.062
H 4.025 0.342 1.532
C -1.609 0.541 0.227
H -3.894 2.064 -2.487
C 1.262 -1.353 1.859
H -1.434 0.275 -3.796
H -2.466 1.128 0.527
H -0.969 0.173 2.243
O -2.181 0.819 -3.548
SMILES: COCc1ccc(B(O)O)cc1

24
C8H13OPS
C 0.474 -2.580 0.001
C 0.119 2.060 -0.884
H 1.982 1.253 1.389
H -1.915 2.104 2.298
H -0.205 -1.847 -3.066
H 0.558 0.194 1.295
C -0.069 0.098 -2.224
C -0.511 -1.349 -2.151
H -2.427 2.637 0.700
C -1.722 1.999 1.232
H -1.604 -1.352 -2.118
O -0.277 0.688 -1.054
C 1.028 -3.233 1.184
H -0.515 2.695 -1.504
C 0.925 1.160 1.638
H 1.145 2.179 -1.233
P -0.007 2.551 0.885
H 1.259 -2.497 1.952
H 1.944 -3.766 0.938
S 0.533 0.802 -3.563
H -1.881 0.962 0.939
H 0.319 -3.946 1.599
C 0.018 -2.035 -0.973
H 0.830 1.224 2.722
SMILES: CC#CCC(=S)OCP(C)C

21
C8H12O
C 0.908 1.154 -1.485
H -0.661 0.496 3.399
C -0.754 -1.144 1.400
H -1.328 1.857 2.471
C 0.531 -1.308 0.669
H 1.395 -1.864 0.992
H 0.773 1.439 -3.567
H -0.809 0.155 -2.248
H 0.654 -1.650 -1.463
O -1.417 0.083 1.510
H -0.998 0.770 -0.607
H -0.995 -2.957 0.032
C -0.745 0.944 2.405
C 1.320 1.640 -2.655
H 1.484 1.372 -0.590
C -0.301 0.294 -1.291
C 0.087 -1.067 -0.740
C -0.776 -1.910 0.144
H 0.260 1.175 2.040
H -0.837 -1.731 2.314
H 2.208 2.251 -2.731
SMILES: C=CC[C@@H]1[C@@H]2[C@H](OC)[C@H]12

52
C15H28ClFO6Si
C 2.794 -2.848 0.453
C 2.800 -0.741 2.674
C -0.146 0.786 -4.343
C -1.126 -0.314 -4.692
C -0.490 0.527 -1.560
H 3.079 -0.005 1.919
H -2.352 0.433 2.256
H 1.068 -3.106 4.079
C -1.534 2.842 -1.628
H -2.396 3.092 -2.250
H 2.525 -3.925 3.527
H -0.622 -1.059 -5.307
C 0.701 3.259 1.570
O -0.777 1.798 -3.563
H -1.041 4.728 -1.607
O -2.202 0.187 -5.462
H -0.915 -1.706 3.167
O -3.150 -1.396 2.169
C 0.798 2.039 0.690
H 0.441 2.979 2.590
H 1.565 1.352 1.047
H 1.657 3.781 1.587
C 1.576 -3.498 3.197
C -0.609 0.258 -0.083
C 0.157 -1.608 1.313
H 1.028 2.319 -0.338
H -2.584 0.918 -4.970
H -1.493 -0.805 -3.788
C -2.009 -0.272 0.315
H 0.165 1.293 -5.254
H 2.220 -0.233 3.446
F -2.960 0.638 -0.037
C -0.896 1.622 -2.219
H 2.271 -3.697 0.013
H -0.056 3.940 1.187
H 0.971 -4.311 2.794
Si 1.864 -2.168 1.917
O -0.475 1.386 0.741
H -3.112 -2.167 1.594
C -0.728 -0.980 2.375
O 0.373 -0.715 0.190
H -0.065 -0.304 -2.099
Cl -2.360 -1.746 -0.632
H 2.899 -2.083 -0.318
H -1.862 2.648 -0.613
H 0.736 0.400 -3.831
H 3.792 -3.181 0.741
H 3.720 -1.103 3.137
C -2.093 -0.533 1.827
H -0.225 -0.120 2.816
O -0.570 3.895 -1.660
H -0.351 -2.499 0.922
SMILES: CCO[C@@]1(/C=C(\CO)OCCO)O[C@@H]([Si](C)(C)C)C[C@H](O)[C@]1(F)Cl